## Tautomers, calculated (gas phase, 298.15 K, ±1.5 kJ/mol)

tautomer A,tautomer B,ΔH (A to B) (kJ/mol),ΔG (A to B) (kJ/mol)
O=c1ccc(Cl)c[nH]1,Oc1ccc(Cl)cn1,-10,-9